Deprotonation enthalpies of CN(C)c1cccc(C(=O)OCS)c1 (calculated, gas phase, 298.15 K, ±0.6 kcal/mol):

| ion formed | atom | deprotonation enthalpy (kcal/mol) |
| --- | --- | --- |
| CN(C)c1cccc(C(=O)OC[S-])c1 | S | 344.8 |